Electron affinities of radicals (calculated, isolated molecules, 298.15 K, ±2 kJ/mol)

radical: anion | electron affinity (kJ/mol)
- [CH2]C(=O)C=COC(C=C)SC: C=CC(OC=CC([CH2-])=O)SC | 199